# Bonds broken and formed (computed, gas phase, 298.15 K, bond dissociation enthalpies in kJ/mol, machine-learned potential, ±2 kJ/mol)

C=CC(S)OCC=COC + hydrogen bromide (Br) -> COC=CCBr + C=CC(O)S
Broken: C-O in C=CC(S)OCC=COC 290, Br-H in hydrogen bromide (Br) 365
Formed: C-Br in COC=CCBr 236, O-H in C=CC(O)S 435
ΔH = 655 - 671 = -16 kJ/mol

C=CC([SiH3])OCC=CC=O + chlorine (ClCl) -> O=CCl + C=CC([SiH3])OCC=CCl
Broken: C-C in C=CC([SiH3])OCC=CC=O 410, Cl-Cl in chlorine (ClCl) 242
Formed: C-Cl in O=CCl 347, C-Cl in C=CC([SiH3])OCC=CCl 399
ΔH = 652 - 746 = -94 kJ/mol